Computed effects of one substituent (gas phase, 298.15 K, ±0.5 kcal/mol)

**Bond dissociation enthalpy**

substituent       molecule                 product                           bond dissociation enthalpy (kcal/mol)
methoxycarbonyl   COC(=O)CNC(=O)CS(C)=O    COC(=O)CNC(=O)[CH]S(C)=O + [H]    98.1
ethyl             CCCNC(=O)CS(C)=O         CCCNC(=O)[CH]S(C)=O + [H]         97.3
H                 CNC(=O)CS(C)=O           CNC(=O)[CH]S(C)=O + [H]           97.1
trifluoromethoxy  CS(=O)CC(=O)NCOC(F)(F)F  CS(=O)[CH]C(=O)NCOC(F)(F)F + [H]  97.9
isopropenyl       C=C(C)CNC(=O)CS(C)=O     C=C(C)CNC(=O)[CH]S(C)=O + [H]     97.0
carboxymethyl     CS(=O)CC(=O)NCCC(=O)O    CS(=O)[CH]C(=O)NCCC(=O)O + [H]    97.4
acetamido         CC(=O)NCNC(=O)CS(C)=O    CC(=O)NCNC(=O)[CH]S(C)=O + [H]    96.7
allyl             C=CCCNC(=O)CS(C)=O       C=CCCNC(=O)[CH]S(C)=O + [H]       97.5

substituent        molecule              product                     bond dissociation enthalpy (kcal/mol)
cyclobutyl         COC(O)CC1CCC1         C[O] + O[CH]CC1CCC1         91.1
phenyl             COC(O)Cc1ccccc1       C[O] + O[CH]Cc1ccccc1       91.0
formyl             COC(O)CC=O            C[O] + O=CC[CH]O            89.5
dimethylphosphino  COC(O)CP(C)C          C[O] + CP(C)C[CH]O          90.5
dimethylamino      COC(O)CN(C)C          C[O] + CN(C)C[CH]O          88.9
ethyl              CCCC(O)OC             CCC[CH]O + C[O]             91.1
acetoxy            COC(O)COC(C)=O        C[O] + CC(=O)OC[CH]O        86.4
hydroxy            COC(O)CO              C[O] + O[CH]CO              90.8
H                  COC(C)O               C[O] + C[CH]O               90.8
allyl              C=CCCC(O)OC           C=CCC[CH]O + C[O]           90.5
methylthio         COC(O)CSC             C[O] + CSC[CH]O             89.5
chloromethyl       COC(O)CCCl            C[O] + O[CH]CCCl            90.3
methoxymethyl      COCCC(O)OC            COCC[CH]O + C[O]            90.0
cyanomethyl        COC(O)CCC#N           C[O] + N#CCC[CH]O           90.5
propargyl          C#CCCC(O)OC           C#CCC[CH]O + C[O]           90.2
vinyl              C=CCC(O)OC            C=CC[CH]O + C[O]            90.7
nitro              COC(O)C[N+](=O)[O-]   C[O] + O=[N+]([O-])C[CH]O   88.4
methoxycarbonyl    COC(=O)CC(O)OC        COC(=O)C[CH]O + C[O]        90.1
dihydroxyboryl     COC(O)CB(O)O          C[O] + O[CH]CB(O)O          91.2
2-furyl            COC(O)Cc1ccco1        C[O] + O[CH]Cc1ccco1        90.6
acetamido          COC(O)CNC(C)=O        C[O] + CC(=O)NC[CH]O        88.9
amino              COC(O)CN              C[O] + NC[CH]O              90.5
trifluoromethyl    COC(O)CC(F)(F)F       C[O] + O[CH]CC(F)(F)F       89.1
silyl              COC(O)C[SiH3]         C[O] + O[CH]C[SiH3]         90.4
4-methoxyphenyl    COc1ccc(CC(O)OC)cc1   COc1ccc(C[CH]O)cc1 + C[O]   91.0
bromo              COC(O)CBr             C[O] + O[CH]CBr             86.1
carbamoyl          COC(O)CC(N)=O         C[O] + NC(=O)C[CH]O         89.9
methoxy            COCC(O)OC             COC[CH]O + C[O]             89.1
mercapto           COC(O)CS              C[O] + O[CH]CS              90.5
trimethylsilyl     COC(O)C[Si](C)(C)C    C[O] + C[Si](C)(C)C[CH]O    90.7
4-aminophenyl      COC(O)Cc1ccc(N)cc1    C[O] + Nc1ccc(C[CH]O)cc1    91.0
propynyl           CC#CCC(O)OC           CC#CC[CH]O + C[O]           90.7
4-cyanophenyl      COC(O)Cc1ccc(C#N)cc1  C[O] + N#Cc1ccc(C[CH]O)cc1  91.4
hydroxymethyl      COC(O)CCO             C[O] + O[CH]CCO             89.9
4-pyridyl          COC(O)Cc1ccncc1       C[O] + O[CH]Cc1ccncc1       91.5
ethynyl            C#CCC(O)OC            C#CC[CH]O + C[O]            90.8
4-fluorophenyl     COC(O)Cc1ccc(F)cc1    C[O] + O[CH]Cc1ccc(F)cc1    91.2
2-oxopropyl        COC(O)CCC(C)=O        C[O] + CC(=O)CC[CH]O        89.7
cyano              COC(O)CC#N            C[O] + N#CC[CH]O            91.3
isopropyl          COC(O)CC(C)C          C[O] + CC(C)C[CH]O          90.7

**Deprotonation enthalpy**

substituent      molecule                   product                    deprotonation enthalpy (kcal/mol)
cyclopropyl      Sc1cc(C2CC2)n[nH]1         Sc1cc(C2CC2)n[n-]1         346.6
bromo            Sc1cc(Br)n[nH]1            Sc1cc(Br)n[n-]1            337.5
methoxy          COc1cc(S)[nH]n1            COc1cc(S)[n-]n1            347.0
fluoro           Fc1cc(S)[nH]n1             Fc1cc(S)[n-]n1             341.4
isopropyl        CC(C)c1cc(S)[nH]n1         CC(C)c1cc(S)[n-]n1         346.7
phenyl           Sc1cc(-c2ccccc2)n[nH]1     Sc1cc(-c2ccccc2)n[n-]1     341.0
methylsulfonyl   CS(=O)(=O)c1cc(S)[nH]n1    CS(=O)(=O)c1cc(S)[n-]n1    328.3
aminomethyl      NCc1cc(S)[nH]n1            NCc1cc(S)[n-]n1            344.0
hydroxy          Oc1cc(S)[nH]n1             Oc1cc(S)[n-]n1             345.8
ethynyl          C#Cc1cc(S)[nH]n1           C#Cc1cc(S)[n-]n1           338.9
cyano            N#Cc1cc(S)[nH]n1           N#Cc1cc(S)[n-]n1           329.2
tert-butyl       CC(C)(C)c1cc(S)[nH]n1      CC(C)(C)c1cc(S)[n-]n1      346.5
carbamoyl        NC(=O)c1cc(S)[nH]n1        NC(=O)c1cc(S)[n-]n1        335.7
methylthio       CSc1cc(S)[nH]n1            CSc1cc(S)[n-]n1            342.9
trifluoromethyl  FC(F)(F)c1cc(S)[nH]n1      FC(F)(F)c1cc(S)[n-]n1      334.0
chloro           Sc1cc(Cl)n[nH]1            Sc1cc(Cl)n[n-]1            338.5
formyl           O=Cc1cc(S)[nH]n1           O=Cc1cc(S)[n-]n1           333.2
hydroxymethyl    OCc1cc(S)[nH]n1            OCc1cc(S)[n-]n1            340.2
methoxycarbonyl  COC(=O)c1cc(S)[nH]n1       COC(=O)c1cc(S)[n-]n1       336.3
methyl           Cc1cc(S)[nH]n1             Cc1cc(S)[n-]n1             348.4
vinyl            C=Cc1cc(S)[nH]n1           C=Cc1cc(S)[n-]n1           343.0
nitro            O=[N+]([O-])c1cc(S)[nH]n1  O=[N+]([O-])c1cc(S)[n-]n1  326.6
carboxy          O=C(O)c1cc(S)[nH]n1        O=C(O)c1cc(S)[n-]n1        327.9
ethyl            CCc1cc(S)[nH]n1            CCc1cc(S)[n-]n1            347.6
benzyl           Sc1cc(Cc2ccccc2)n[nH]1     Sc1cc(Cc2ccccc2)n[n-]1     344.0
H                Sc1ccn[nH]1                Sc1ccn[n-]1                347.0
amino            Nc1cc(S)[nH]n1             Nc1cc(S)[n-]n1             348.5
acetamido        CC(=O)Nc1cc(S)[nH]n1       CC(=O)Nc1cc(S)[n-]n1       340.5
dimethylamino    CN(C)c1cc(S)[nH]n1         CN(C)c1cc(S)[n-]n1         348.0
acetoxy          CC(=O)Oc1cc(S)[nH]n1       CC(=O)Oc1cc(S)[n-]n1       337.5